## Geometry, computed (gas phase, Å, at the energy minimum)

### COC(=O)[C@@H]1CCS[C@H]2C[C@@H](N)CC[C@H]21, C11H19NO2S

Rotational constants (GHz): 0.812, 0.392, 0.324

34
COC(=O)[C@@H]1CCS[C@H]2C[C@@H](N)CC[C@H]21 C11H19NO2S
N 2.704 1.751 2.594
C -1.017 -1.844 -1.375
C 0.242 1.674 2.062
C -2.095 0.413 -1.426
S 0.188 1.988 -1.334
H -0.620 0.475 -3.005
H -2.621 1.130 -0.797
C -0.321 -0.143 0.358
C 1.620 1.038 1.923
H -0.883 -4.424 -1.834
H 0.127 -1.019 0.832
O -1.164 -1.959 -2.566
C -1.462 -0.659 -0.538
O -0.448 -2.798 -0.618
H -2.834 -0.064 -2.071
H 2.511 1.828 3.585
H 1.585 0.040 2.369
C 0.793 0.520 -0.451
H 1.135 -0.176 -1.222
H 2.783 0.174 0.337
H 0.256 2.636 1.543
C -0.852 0.776 1.469
H 0.709 -3.694 -2.091
C -0.032 -3.961 -1.342
H 2.394 1.863 0.106
H -1.660 1.400 1.091
C -1.094 1.156 -2.299
C 1.983 0.907 0.444
H -1.280 0.141 2.248
H 0.033 1.880 3.114
H -2.235 -1.057 0.129
H 0.394 -4.628 -0.601
H 2.757 2.698 2.237
H -1.595 1.938 -2.869

### COC(=O)[C@@H]1CCS[C@@H]2CCCC[C@H]2C1, C12H20O2S

Rotational constants (GHz): 0.788, 0.371, 0.272

35
COC(=O)[C@@H]1CCS[C@@H]2CCCC[C@H]2C1 C12H20O2S
S 2.447 0.198 -1.490
H -0.236 1.487 -1.597
H -0.370 -0.746 -2.134
C 1.402 2.200 0.236
C -1.110 -1.579 -0.316
C 0.096 1.457 0.518
H 0.863 -3.409 0.491
H 2.589 -2.639 -1.082
C -0.541 0.861 -0.759
O -0.916 3.608 0.971
H 0.252 0.665 1.254
H -0.946 -1.479 0.763
H 1.431 -0.957 0.294
H -1.118 -3.119 -1.806
H 0.805 -4.397 -0.957
H -2.154 -1.317 -0.499
H 3.462 1.945 -0.306
C 2.601 1.317 -0.076
H -1.480 -3.705 -0.192
C 1.544 -2.394 -1.273
C 1.256 -0.977 -0.787
H -2.444 3.348 3.020
H 1.230 2.896 -0.585
C -0.201 -0.600 -1.060
H 1.659 2.807 1.108
C -0.903 2.413 1.123
O -1.832 1.752 1.839
C -2.867 2.584 2.374
H -3.513 1.920 2.937
H 1.395 -2.440 -2.356
H -1.629 0.933 -0.690
C 0.622 -3.391 -0.576
H -3.418 3.065 1.570
H 2.868 0.709 0.792
C -0.845 -3.016 -0.751

### COC(=O)[C@@H]1CCS[C@H]2CCCC[C@H]2C1, C12H20O2S

Rotational constants (GHz): 1.067, 0.318, 0.272

35
COC(=O)[C@@H]1CCS[C@H]2CCCC[C@H]2C1 C12H20O2S
H -0.174 2.454 -2.860
C 2.219 1.736 -1.619
C -0.433 -0.855 -0.421
H 2.207 -0.294 -0.874
C -0.826 -2.413 1.397
C 1.401 3.019 -1.509
H -1.682 1.436 -1.287
H 3.258 1.928 -1.349
O -1.884 -2.451 1.976
H -2.285 0.479 1.199
C 1.640 0.630 -0.740
H -1.871 -4.717 0.674
C -0.361 -0.058 2.082
C -0.073 2.767 -1.816
C -0.669 1.658 -0.942
H 1.791 3.774 -2.193
C -1.440 0.949 1.703
S -0.829 2.345 0.732
H 1.498 3.424 -0.499
H -0.118 -1.729 -0.995
C -0.067 -1.153 1.046
H -0.659 -0.547 3.011
H -1.063 -4.883 2.240
H -1.521 -0.806 -0.514
H -0.653 3.684 -1.699
C 0.175 0.385 -1.084
H -0.277 -5.518 0.767
H -1.833 1.419 2.604
O -0.201 -3.512 0.940
C -0.907 -4.735 1.175
H 0.554 0.495 2.288
H 0.994 -1.403 1.081
H 2.219 1.398 -2.660
H 0.141 0.176 -2.162
H 1.729 0.917 0.310

### COC(=O)[C@@H]1CCSCN[C@@H]([C@@H](O)c2cc(/C=N\O)nnn2)C1, C13H19N5O4S

Rotational constants (GHz): 0.402, 0.135, 0.115

42
COC(=O)[C@@H]1CCSCN[C@@H]([C@@H](O)c2cc(/C=N\O)nnn2)C1 C13H19N5O4S
C -0.479 0.902 -0.094
C 1.888 -3.180 -1.066
H 0.491 1.365 0.095
O 3.073 -0.902 -2.188
C 1.947 -1.877 -0.274
H 2.901 -3.397 -1.411
H -1.233 3.112 1.305
H 4.392 1.150 -1.340
C 3.383 1.426 -1.047
H -3.334 3.039 4.614
O -1.831 4.886 2.464
H 1.292 -4.053 -2.923
H 0.033 -2.218 0.657
H 2.812 1.689 -1.935
C -2.756 3.304 3.740
C -1.569 2.197 1.760
H -2.610 -2.197 -2.359
C 0.968 -3.234 -2.282
H -2.017 -1.417 -0.211
H 0.849 -0.772 1.192
C 0.614 -1.366 0.309
H -1.806 5.845 2.504
N -2.575 4.563 3.594
H -1.820 1.118 -1.417
O 2.749 0.343 -0.354
H 3.399 2.251 -0.345
O -1.130 1.699 -1.064
C 2.648 -0.794 -1.066
H 1.031 -2.326 -2.881
S -0.779 -3.587 -1.928
H 0.289 -0.343 -1.582
N -2.742 0.988 3.437
N -2.455 -0.138 2.848
H 1.605 -3.981 -0.380
C -1.574 -1.958 -2.128
C -2.316 2.167 2.920
N -1.555 -1.033 -1.026
C -1.282 0.959 1.193
N -1.724 -0.173 1.732
H -1.130 -1.483 -3.003
H 2.601 -2.065 0.582
C -0.249 -0.508 -0.643

### COC(=O)[C@@H]1CCSCO1, C6H10O3S

Rotational constants (GHz): 2.693, 0.640, 0.579

20
COC(=O)[C@@H]1CCSCO1 C6H10O3S
O -0.978 0.744 0.626
C -1.866 1.567 -0.087
H 0.319 1.651 -2.997
H -2.335 2.233 0.631
C 0.465 0.309 -1.304
S -1.055 2.600 -1.325
H 2.504 -1.906 2.005
O 0.642 -2.341 0.270
C 0.392 -1.221 0.643
H 1.281 0.870 -0.847
H -2.630 0.958 -0.581
H 1.936 -0.996 3.435
H 0.884 -0.529 -1.864
H -1.118 0.660 -2.738
O 0.836 -0.688 1.777
C 1.637 -1.574 2.569
C -0.325 1.217 -2.235
H 1.053 -2.441 2.866
C -0.421 -0.260 -0.195
H -1.223 -0.854 -0.650

### COC(=O)[C@@H]1CCc2c(N)[nH]c(C(=O)OC3CCCCC3)c21, C16H22N2O4

Rotational constants (GHz): 0.431, 0.228, 0.165

44
COC(=O)[C@@H]1CCc2c(N)[nH]c(C(=O)OC3CCCCC3)c21 C16H22N2O4
H -1.206 -3.593 -2.277
C -1.125 -2.641 1.596
H -2.215 -0.996 2.500
H -1.377 -2.036 3.646
H -1.831 0.591 -1.445
H -1.504 3.287 -3.223
C -0.117 1.807 -0.981
C -0.388 -2.914 -2.060
H 0.095 -3.181 -1.125
H 2.018 -0.615 2.806
C -1.298 -1.564 2.662
C -0.537 2.786 -3.137
H 0.910 5.474 -2.215
H 1.329 3.792 1.019
O 0.959 1.822 2.533
H 1.231 -1.806 3.829
H 0.194 0.827 -3.672
C 0.195 -3.382 1.782
C 0.438 1.358 1.537
O -0.149 0.152 1.480
C 0.048 2.960 -1.770
H 2.309 -2.945 1.923
N 1.093 5.219 -1.258
C -0.120 -0.609 2.716
H 0.318 -4.143 1.009
H 0.178 -3.911 2.741
H -1.964 -3.337 1.639
C -0.111 -0.628 -1.677
H 0.094 3.150 -3.948
H 0.690 5.915 -0.647
H 1.439 -1.932 0.784
C 0.642 3.924 -0.982
C 0.359 2.078 0.283
C -0.790 0.716 -1.746
H -1.560 0.940 -3.807
H -1.150 -2.173 0.610
H -0.234 0.098 3.535
N 0.833 3.377 0.248
O -0.982 -1.615 -1.964
C -0.702 1.248 -3.214
H 0.350 -2.932 -2.858
C 1.207 -1.341 2.839
O 1.060 -0.819 -1.475
C 1.372 -2.410 1.764